Electron affinities of radicals (calculated, isolated molecules, 298.15 K, ±2 kJ/mol)

| radical | anion | electron affinity (kJ/mol) |
| --- | --- | --- |
| CC(C)[N]c1cnc[nH]1 | CC(C)[N-]c1cnc[nH]1 | 130 |
| CC(C)NC1=CN=C[N]1 | CC(C)Nc1cnc[n-]1 | 182 |
| [C]#CCC(=O)NCSC | [C-]#CCC(=O)NCSC | 345 |
| C#C[CH]C(=O)NCSC | C#C[CH-]C(=O)NCSC | 208 |
| C#CCC(=O)[N]CSC | C#CCC(=O)[N-]CSC | 304 |
| O=C([CH]CO)ON=CC(F)F | O=C([CH-]CO)ON=CC(F)F | 245 |
| [O]CCC(=O)ON=CC(F)F | O=C(CC[O-])ON=CC(F)F | 235 |